**Conformers of O/N=C\c1cccc2cc(/N=C/c3ccccc3)ccc12, calculated (gas phase, atoms numbered as in the SMILES, hydrogens last, machine-learned potential, ±0.004 eV)**

conformer: shape | ΔE (eV)
1: H22-O1-N2-C3 -176°; N2-C3-C4-C5 -40°; C9-C10-N11-C12 -46°; N11-C12-C13-C14 -1° | 0.000
2: H22-O1-N2-C3 -176°; N2-C3-C4-C5 -39°; C9-C10-N11-C12 46°; N11-C12-C13-C14 1° | 0.002
3: H22-O1-N2-C3 176°; N2-C3-C4-C5 40°; C9-C10-N11-C12 -143°; N11-C12-C13-C14 -178° | 0.020
4: H22-O1-N2-C3 179°; N2-C3-C4-C5 -119°; C9-C10-N11-C12 -46°; N11-C12-C13-C14 -3° | 0.020